Bond lengths and angles of NN[C@@]12CCC[C@H]1C[C@@H](C(=O)O)CC2 (computed, isolated molecules, atoms numbered as in the SMILES, hydrogens last)

bond: length (Å)
N1-N2: 1.430
N2-C3: 1.471
C3-C4: 1.524
C4-C5: 1.546
C5-C6: 1.550
C6-C7: 1.527
C7-C8: 1.518
C8-C9: 1.533
C9-C10: 1.505
C10=O11: 1.204
C10-O12: 1.350
C9-C13: 1.542
C13-C14: 1.530
C7-C3: 1.532
C14-C3: 1.525
N1-H15: 1.015
N1-H16: 1.010
N2-H17: 1.012
C4-H18: 1.092
C4-H19: 1.087
C5-H20: 1.087
C5-H21: 1.089
C6-H22: 1.090
C6-H23: 1.089
C7-H24: 1.097
C8-H25: 1.092
C8-H26: 1.092
C9-H27: 1.092
O12-H28: 0.966
C13-H29: 1.091
C13-H30: 1.094
C14-H31: 1.091
C14-H32: 1.093

angle: value (degrees)
N1-N2-C3: 111.1
N2-C3-C4: 107.3
N2-C3-C7: 108.3
N2-C3-C14: 113.0
C4-C3-C7: 101.2
C4-C3-C14: 116.9
C7-C3-C14: 109.3
C3-C4-C5: 104.1
C4-C5-C6: 106.3
C5-C6-C7: 104.0
C6-C7-C8: 119.2
C6-C7-C3: 103.8
C8-C7-C3: 113.1
C7-C8-C9: 109.2